**Calculated enthalpies of isomers of C10H10N2O4S (isolated molecules, 298.15 K, ±0.7 kcal/mol)**

{"isomer": "CS(=O)(=O)[C@H]1C(=O)NC(=O)[C@@H]1c1ccncc1", "delta_h_relative_to_the_lowest_isomer_listed_kcal_per_mol": 0.0}
{"isomer": "CC(=O)Oc1nc2ccc(S(C)(=O)=O)cc2[nH]1", "delta_h_relative_to_the_lowest_isomer_listed_kcal_per_mol": 1.6}
{"isomer": "COC(=O)c1ccc2nc(S(C)(=O)=O)[nH]c2c1", "delta_h_relative_to_the_lowest_isomer_listed_kcal_per_mol": 8.1}
{"isomer": "CC(=O)OCNS(=O)(=O)c1cccc(C#N)c1", "delta_h_relative_to_the_lowest_isomer_listed_kcal_per_mol": 13.8}
{"isomer": "COC(=O)CNS(=O)(=O)c1cccc(C#N)c1", "delta_h_relative_to_the_lowest_isomer_listed_kcal_per_mol": 20.8}
{"isomer": "CC(=O)Oc1cccc(S(=O)(=O)NCC#N)c1", "delta_h_relative_to_the_lowest_isomer_listed_kcal_per_mol": 23.3}
{"isomer": "COC(=O)c1cccc(S(=O)(=O)NCC#N)c1", "delta_h_relative_to_the_lowest_isomer_listed_kcal_per_mol": 23.7}
{"isomer": "CS(=O)(=O)C[C@H](C#N)c1ccc([N+](=O)[O-])cc1", "delta_h_relative_to_the_lowest_isomer_listed_kcal_per_mol": 85.5}